# Reaction enthalpies from bond strengths, calculated (gas phase, 298.15 K, bond dissociation enthalpies in kcal/mol, ±0.5 kcal/mol)

CCc1cc(N)cc(Br)c1 + ClCl (chlorine) → Cl (hydrogen chloride) + CCc1cc(Br)cc(N)c1Cl; broken H-C in CCc1cc(N)cc(Br)c1 113.7, Cl-Cl in ClCl (chlorine) 57.8; formed H-Cl in Cl (hydrogen chloride) 103.0, C-Cl in CCc1cc(Br)cc(N)c1Cl 99.0; ΔH 171.5 - 202.0 = -30.5 kcal/mol

CC(=O)OCC(=N)OCc1ccc([N+](=O)[O-])cc1 + ClCl (chlorine) → CC(=O)OCl + N=C(CCl)OCc1ccc([N+](=O)[O-])cc1; broken O-C in CC(=O)OCC(=N)OCc1ccc([N+](=O)[O-])cc1 81.4, Cl-Cl in ClCl (chlorine) 57.8; formed O-Cl in CC(=O)OCl 47.0, C-Cl in N=C(CCl)OCc1ccc([N+](=O)[O-])cc1 76.8; ΔH 139.2 - 123.8 = 15.4 kcal/mol

C#Cc1ncccc1C(=O)O + C (methane) → C#Cc1ncccc1C + O=CO (formic acid); broken C-C in C#Cc1ncccc1C(=O)O 102.8, C-H in C (methane) 104.7; formed C-C in C#Cc1ncccc1C 105.4, C-H in O=CO (formic acid) 98.4; ΔH 207.5 - 203.8 = 3.7 kcal/mol

CC(Br)C1CO1 + O (water) → OC1CO1 (hydroxyoxirane) + CCBr (bromoethane); broken C-C in CC(Br)C1CO1 95.4, O-H in O (water) 118.6; formed C-O in OC1CO1 (hydroxyoxirane) 105.5, C-H in CCBr (bromoethane) 98.6; ΔH 214.0 - 204.1 = 9.9 kcal/mol